Bond strengths (calculated, gas phase, 298.15 K, some bonds left out, ±0.5 kcal/mol)

C=CC1CCCC(CC)O1

| bond | radicals formed | bond dissociation enthalpy (kcal/mol) |
| --- | --- | --- |
| C-H | C=C[C]1CCCC(CC)O1 + [H] | 81.5 |
| C-C | C=CC1CCC[CH]O1 + [CH2]C | 88.1 |
| C-C | [CH2]C1CCCC(C=C)O1 + [CH3] | 90.9 |
| C-H | C=CC1CCC[C](CC)O1 + [H] | 95.4 |
| C-C | [CH]=C + CCC1CCC[CH]O1 | 98.2 |
| C-H | C=CC1C[CH]CC(CC)O1 + [H] | 99.0 |
| C-H | C=CC1CCCC([CH]C)O1 + [H] | 100.0 |
| C-H | C=CC1CC[CH]C(CC)O1 + [H] | 100.6 |
| C-H | C=CC1[CH]CCC(CC)O1 + [H] | 101.2 |
| C-H | [CH2]CC1CCCC(C=C)O1 + [H] | 101.5 |
| C-H | C=[C]C1CCCC(CC)O1 + [H] | 109.5 |
| C-H | [CH]=CC1CCCC(CC)O1 + [H] | 111.5 |

N#Cc1cc(=O)cco1

| bond | radicals formed | bond dissociation enthalpy (kcal/mol) |
| --- | --- | --- |
| C-H | N#Cc1cc(=O)c[c]o1 + [H] | 113.9 |
| C-H | N#Cc1cc(=O)[c]co1 + [H] | 116.9 |
| C-H | N#Cc1[c]c(=O)cco1 + [H] | 117.6 |
| C-C | [C]#N + O=c1c[c]occ1 | 127.4 |

N#CCC(N)CN

| bond | radicals formed | bond dissociation enthalpy (kcal/mol) |
| --- | --- | --- |
| C-C | [CH2]C#N + N[CH]CN | 76.7 |
| C-C | N#CC[CH]N + [CH2]N | 77.4 |
| C-N | [CH2]C(N)CC#N + [NH2] | 87.5 |
| C-N | N#CC[CH]CN + [NH2] | 89.1 |
| C-H | N#CC[C](N)CN + [H] | 90.9 |
| C-H | N#CCC(N)[CH]N + [H] | 91.1 |
| C-H | N#C[CH]C(N)CN + [H] | 93.6 |
| N-H | N#CCC(N)C[NH] + [H] | 100.0 |
| N-H | N#CCC([NH])CN + [H] | 101.4 |
| C-C | [C]#N + [CH2]C(N)CN | 122.3 |

COCC(O)(OC)c1ccc([N+](=O)[O-])cc1

| bond | radicals formed | bond dissociation enthalpy (kcal/mol) |
| --- | --- | --- |
| C-C | [CH2]OC + CO[C](O)c1ccc([N+](=O)[O-])cc1 | 73.8 |
| C-O | COC[C](O)c1ccc([N+](=O)[O-])cc1 + C[O] | 76.0 |
| C-O | COCC([O])(O)c1ccc([N+](=O)[O-])cc1 + [CH3] | 83.6 |
| C-O | [CH3] + COC(O)(C[O])c1ccc([N+](=O)[O-])cc1 | 83.6 |
| C-O | C[O] + [CH2]C(O)(OC)c1ccc([N+](=O)[O-])cc1 | 87.6 |
| C-O | COC[C](OC)c1ccc([N+](=O)[O-])cc1 + [OH] | 90.7 |
| C-H | [CH2]OCC(O)(OC)c1ccc([N+](=O)[O-])cc1 + [H] | 97.1 |
| C-H | CO[CH]C(O)(OC)c1ccc([N+](=O)[O-])cc1 + [H] | 97.2 |
| C-H | [CH2]OC(O)(COC)c1ccc([N+](=O)[O-])cc1 + [H] | 97.3 |
| C-C | COC[C](O)OC + O=[N+]([O-])c1cc[c]cc1 | 101.2 |
| C-H | COCC(O)(OC)c1[c]cc([N+](=O)[O-])cc1 + [H] | 113.6 |
| C-H | COCC(O)(OC)c1c[c]c([N+](=O)[O-])cc1 + [H] | 115.1 |